**Computed enthalpies of isomers (gas phase, 298.15 K)**

C11H17ClN4O5S (±0.014 eV)

isomer,ΔH relative to the lowest isomer listed (eV)
COC(=O)[C@@H]1N[C@](Cl)(SCN(C)C)[C@@](C#N)([N+](=O)[O-])[C@@H]1OC,0.000
COC(=O)[C@@H]1N[C@](Cl)(SCN(C)C)[C@@](C#N)([N+](=O)[O-])[C@H]1OC,0.019
COC(=O)[C@@H]1N[C@@](Cl)(SCN(C)C)[C@@](C#N)([N+](=O)[O-])[C@@H]1OC,0.054
COC(=O)[C@@H]1N[C@@](Cl)(SCN(C)C)[C@](C#N)([N+](=O)[O-])[C@@H]1OC,0.171

C6H10ClNO3 (±0.02 eV)

isomer,ΔH relative to the lowest isomer listed (eV)
CC(=O)O[C@@H](CCl)CC(N)=O,0.000
CC(=O)NC[C@@H](Cl)OC(C)=O,0.180
NC(=O)[C@@H](O)CC(=O)CCCl,0.385
COC(=O)CN(C)C(=O)CCl,0.899

C13H11NO (±0.011 eV)

isomer,ΔH relative to the lowest isomer listed (eV)
C(=C\c1ccco1)/C=N/c1ccccc1,0.000
C(=C/c1ccco1)/C=N/c1ccccc1,0.089
C(/C=C/c1ccco1)=N/c1ccccc1,0.110
C(=C/c1ccco1)/C=N\c1ccccc1,0.218

C5H8NOP (±0.016 eV)

isomer,ΔH relative to the lowest isomer listed (eV)
CP(C)c1cnco1,0.000
CP(C)c1cocn1,0.007
CP(C)c1ncco1,0.041
CC(=O)[P@@H]CCC#N,0.133
CP(C)c1ccno1,1.013
CP(C)c1ccon1,1.084

C16H29NO4S (±0.014 eV)

isomer,ΔH relative to the lowest isomer listed (eV)
O=S(=O)(NC1CCCC1)[C@@H]1COC[C@H]2CCCC[C@@]21CCO,0.000
O=S(=O)(NC1CCCC1)[C@@H]1COC[C@@H]2CCCC[C@]21CCO,0.019
O=S(=O)(NC1CCCC1)[C@@H]1COC[C@H]2CCCC[C@]21CCO,0.056
O=S(=O)(NC1CCCC1)[C@@H]1COC[C@@H]2CCCC[C@@]21CCO,0.217

C15H28OS (±0.012 eV)

isomer,ΔH relative to the lowest isomer listed (eV)
CCO[C@@]1(S)CC[C@H]2CCCC[C@@H]2[C@@H](C)CC1,0.000
CCO[C@@]1(S)CC[C@@H]2CCCC[C@H]2[C@@H](C)CC1,0.049
CCO[C@@]1(S)CC[C@@H]2CCCC[C@@H]2[C@H](C)CC1,0.067
CCO[C@@]1(S)CC[C@@H]2CCCC[C@@H]2[C@@H](C)CC1,0.087

C8H13NO2 (±0.009 eV)

isomer,ΔH relative to the lowest isomer listed (eV)
O=[N+]([O-])[C@@H]1C[C@H]2CCC[C@@H]1C2,0.000
O=[N+]([O-])[C@@H]1C[C@@H]2CCC[C@H]1C2,0.065

C4H5BN2O3S (±0.009 eV)

isomer,ΔH relative to the lowest isomer listed (eV)
O/N=C/c1sncc1B(O)O,0.000
O/N=C\c1sncc1B(O)O,0.174